**Enthalpies of isomers (calculated, isolated molecules, 298.15 K, from a machine-learned potential, ±0.2 kcal/mol)**

C4H8O2:

isomer: enthalpy above the lowest of these (kcal/mol)
- C/C=C\COO: 1.4
- C/C=C/COO: 0.0

C17H30NPS:

- CP(C)CC(C)(C)C1(/C=N/[C@@]23CC[C@@H]2CCS3)CCC1: 0.0
- CP(C)CC(C)(C)C1(/C=N\[C@@]23CC[C@@H]2CCS3)CCC1: 10.3
- CP(C)CC(C)(C)C1(/C=N/[C@@]23CC[C@H]2CCS3)CCC1: 18.1

C5H7F3OS:

- CS/C=C/OCC(F)(F)F: 0.0
- CS/C=C\OCC(F)(F)F: 1.0

C12H17N:

- C=C[C@@H](CC#N)C[C@@H](C=C)C1CC1: 0.8
- C=C[C@@H](CC#N)C[C@H](C=C)C1CC1: 0.0